Calculated geometry (gas phase, Å, at the energy minimum)

29
C13H14O2
C 0.6821 1.3452 -0.0424
C -0.8236 -3.1505 -2.9331
H -1.0506 2.4171 -0.7201
C -1.0448 2.2335 1.4066
H 0.9827 1.9357 -2.0810
H -1.4947 -5.1402 -3.0446
C 1.3387 0.8646 1.0821
O 1.2330 -0.3073 -3.3128
C -0.5196 2.0344 0.1421
C -0.1374 -1.0346 -1.5246
H -0.3694 -4.6754 -4.3175
C 1.2251 1.1001 -1.4202
C -0.5318 -2.1895 -2.2558
H 1.3690 0.6688 3.2146
H 0.8698 -1.1253 -3.6774
C -0.3117 1.4830 4.8753
C 0.8265 1.0549 2.3658
H 2.2698 0.3251 0.9643
C 0.7177 -0.1502 -2.0690
C -1.2022 -4.3285 -3.7083
H -1.9727 2.7674 1.5525
H -2.0398 -4.1102 -4.3684
C -0.3725 1.7416 2.5270
H 0.6775 1.9284 4.9942
H -0.5192 -0.8666 -0.5302
H -0.9359 1.7575 5.7187
O -0.9650 1.9855 3.7266
H -0.2162 0.3967 4.8314
H 2.3157 1.0386 -1.3958
SMILES: CC#C/C=C(\O)Cc1ccc(OC)cc1